**Calculated enthalpies of isomers (isolated molecules, 298.15 K)**

C7H6FN3O2S (±0.03 eV)

isomer,enthalpy above the lowest of these (eV)
O=[N+]([O-])NC(=S)Nc1ccc(F)cc1,0.000
NS(=O)(=O)c1cnncc1C#CCF,0.123

C14H21ClO2S3 (±0.013 eV)

isomer,enthalpy above the lowest of these (eV)
O=C(OC1(Cl)CCCCC1)[C@H]1S[C@@H]2CCSCC[C@@H]2S1,0.000
O=C(OC1(Cl)CCCCC1)[C@@H]1S[C@@H]2CCSCC[C@@H]2S1,0.029

C5H12BrNO (±0.016 eV)

isomer,enthalpy above the lowest of these (eV)
CC(C)C[C@](N)(O)Br,0.000
COCCC[C@H](N)Br,0.754
CN(C)C[C@H](O)CBr,0.882
COC[C@H](Br)CCN,0.969

C7H11ClOS (±0.009 eV)

isomer,enthalpy above the lowest of these (eV)
CC#CCC[C@H](Cl)[S@@](C)=O,0.000
CC#CCC[C@H](Cl)[S@](C)=O,0.031